Calculated isomers (isolated molecules, 298.15 K):

**C9H9ClN2 (±0.2 kcal/mol)**

isomer                  ΔH relative to the lowest isomer listed (kcal/mol)
Nc1ccc(/C=C/C=N/Cl)cc1  0.0
Nc1ccc(/C=C/C=N\Cl)cc1  0.4
Nc1ccc(/C=C\C=N/Cl)cc1  3.6
Nc1ccc(/C=C\C=N\Cl)cc1  5.1

**C7H10O3S (±0.2 kcal/mol)**

isomer                     ΔH relative to the lowest isomer listed (kcal/mol)
C=C[C@@H](O/C=C\SC)C(=O)O  0.0
C=C[C@@H](O/C=C/SC)C(=O)O  1.6

**C10H8N2OS2 (±0.7 kcal/mol)**

isomer                  ΔH relative to the lowest isomer listed (kcal/mol)
O=C(Nc1cncs1)c1ccccc1S  0.0
O=C(CSc1ccccc1)c1nncs1  25.9

**C12H26NOP (±0.2 kcal/mol)**

isomer                              ΔH relative to the lowest isomer listed (kcal/mol)
C[P@@]([C@@H](CO)C(C)(C)C)N1CCCCC1  0.0
C[P@@]([C@H](CO)C(C)(C)C)N1CCCCC1   1.9